Computed geometry (gas phase, Å, at the energy minimum)

22
C10H9N3
C 1.8492 0.5982 -2.9729
H -1.7565 2.0558 2.1650
N 0.0979 1.3799 0.1449
C 0.5519 -0.7812 -0.9051
H 1.3434 2.3844 -1.8849
H -2.0116 -0.1718 3.8366
H -2.9807 0.0007 2.3638
N -0.0880 -1.4937 0.0865
H -1.6527 -2.0949 2.1273
C -0.4826 0.6863 1.0671
C 0.6420 0.6318 -0.8839
C 1.1262 -1.4841 -1.9810
H 1.0476 -2.5619 -1.9802
C -1.9623 -0.0606 2.7570
C 1.2949 1.3056 -1.9311
C -0.5730 -0.7481 1.0323
C -1.1467 1.1709 2.3232
H 2.2013 -1.3558 -3.8157
N -1.2316 -1.1817 2.1552
H 2.3510 1.1193 -3.7755
H -0.3830 1.4065 3.0660
C 1.7633 -0.8058 -2.9948
SMILES: c1ccc2nc3c(nc2c1)CCN3

23
C13H9N
H -1.8536 -1.4820 0.5469
H 0.9987 3.2513 0.6804
C -0.9994 0.4741 0.8088
H -2.7211 2.6704 2.7596
C 1.0707 -0.3604 -0.8040
C -2.0213 0.9985 1.6539
H 2.9520 -2.3942 -2.7842
C 0.0048 -1.2701 -0.5142
C -1.0285 -0.8226 0.3039
H 2.9338 -0.1025 -1.8479
C 2.1386 -0.8037 -1.6401
C -0.8426 3.1071 1.7649
H -0.7705 -3.2641 -0.8395
C 2.1391 -2.0681 -2.1509
H -2.8550 0.3609 1.9174
H -0.8010 4.1195 2.1408
C 0.1541 2.6385 0.9608
C 1.0777 -2.9723 -1.8610
C 0.1112 1.3046 0.4560
H 1.1003 -3.9697 -2.2761
N 1.1162 0.8918 -0.3286
C -1.9448 2.2777 2.1188
C 0.0406 -2.5845 -1.0657
SMILES: c1ccc2nc3ccccc3cc2c1

20
C10H7N3
N -1.1577 2.1800 2.1228
H 1.9091 -3.0895 -2.0178
C -1.9151 2.8946 1.3446
H 0.3460 -1.3101 -2.6795
C -0.6187 1.2090 1.2853
H -2.4928 3.7458 1.6660
C 0.1840 -0.4668 -0.6986
C -0.7125 0.5612 -1.0588
H 1.8258 -1.6788 2.0415
C 1.9682 -2.4971 0.0649
C -1.1037 1.3917 -0.0450
C 0.6739 -1.3988 -1.6518
C 1.5165 -1.6164 1.0083
H -1.0537 0.6647 -2.0801
C 1.5432 -2.3875 -1.2820
C 0.6147 -0.5756 0.6607
N 0.2132 0.2628 1.6506
H 2.6546 -3.2836 0.3445
H -2.4585 2.9077 -0.7102
N -1.9364 2.4865 0.0345
SMILES: c1ccc2nc3nc[nH]c3cc2c1

19
C9H5N5
N -2.1584 -0.5183 -3.4872
C -0.6608 -0.4517 -1.6310
N -3.0040 0.3593 -2.8034
C 1.2488 0.6621 2.7113
C -1.0514 -0.8965 -2.9240
C 1.9084 -0.7288 0.8347
C -0.2070 0.5485 0.7896
H -0.6094 1.7205 2.5478
H -0.4143 -1.5776 -3.4751
H 2.5828 -1.4084 0.3351
C 0.0986 1.0453 2.0904
N 0.4807 -0.8527 -1.0680
N -2.7291 0.8047 -1.6433
H 3.0639 -0.5192 2.5990
C 2.1617 -0.2337 2.0780
N -1.3457 0.9363 0.2039
H 1.4797 1.0367 3.6980
C -1.5601 0.4276 -1.0068
C 0.7157 -0.3541 0.1510
SMILES: c1ccc2nc3nnncc3nc2c1

49
C21H27N
H 3.3835 0.3345 -4.0919
H -2.0498 2.4736 0.1495
C 2.3939 -1.2482 0.7085
H 3.4306 -1.5666 0.8368
H -1.3273 0.4167 -1.0721
H -0.5939 -3.4111 1.8587
C 1.9662 3.5096 -2.3608
C -0.6816 -1.4478 0.8799
C 2.7278 -0.0237 -1.4774
H -0.9207 1.5336 1.0904
C 2.6155 1.1548 -2.2477
H -0.3586 -2.9750 -0.5822
H 1.5812 -3.2222 0.8950
H 2.0918 -2.8252 -0.7288
C 1.5817 -2.4235 0.1498
N 1.7311 2.3244 -0.3039
C 1.8588 1.2034 0.3669
H -3.4637 0.0258 3.3961
C -2.9609 -1.0935 1.6300
H -0.1536 -0.5661 1.2515
C -2.0983 0.3682 -0.2984
C -1.9337 1.5278 0.6803
H -2.8123 2.2609 2.5134
C -2.0691 -0.9972 0.3855
C -0.9608 -2.4046 2.0652
C 2.3341 3.5459 -3.6803
H 3.1395 2.4368 -5.3535
H 1.5617 1.2357 1.4110
C 2.3451 -0.0198 -0.1596
H 1.5706 4.3775 -1.8532
H -2.7776 -2.4881 3.3133
H -1.7578 0.0664 2.9952
C -2.9352 1.4240 1.8243
H 3.1102 -0.9253 -1.9425
C 2.8515 2.3915 -4.3128
C -2.7631 0.1012 2.5616
H -2.9351 -3.2438 1.7325
H -3.0586 0.4814 -0.8102
H 2.2313 4.4613 -4.2456
C 2.1011 2.3138 -1.6151
H -2.4181 -1.7522 -0.3293
C 2.9886 1.2213 -3.6132
H 2.0272 -0.9872 1.7030
H -0.4508 -2.0652 2.9673
H -3.9527 1.4865 1.4251
H -4.0162 -1.1390 1.3462
H 0.1687 -1.3817 -1.0870
C 0.1477 -2.0686 -0.2364
C -2.4901 -2.4012 2.2648
SMILES: c1ccc2ncc(CCC[C@@H]3CC[C@H]4CCCC[C@H]43)cc2c1

29
C14H11N3O
C 1.7799 0.2947 0.2583
C -2.6685 -0.6079 -0.0432
C -0.1256 0.9272 -1.0572
N -3.7380 -2.6551 0.6634
C -3.4115 -1.3839 0.8499
H -2.3375 -3.1209 -2.2442
H -0.7778 2.9591 -0.6946
C 3.6963 -0.2707 1.6167
N -3.3357 -3.2573 -0.4626
H -3.7621 -0.9544 1.7784
H 2.7060 2.9411 2.2008
C -2.2614 -1.2380 -1.1987
H 0.7700 -1.0110 -1.1446
C 2.7390 1.9439 1.7864
H 2.7696 -1.6244 0.2480
C 3.6806 1.0278 2.1765
O -1.5443 -0.6969 -2.2065
N 0.8471 2.5375 0.4609
H 4.4477 -0.9791 1.9345
H 4.4192 1.2949 2.9188
C 0.7952 -0.0223 -0.7036
C -2.6305 -2.5823 -1.3532
H -2.0827 1.2731 -1.8712
C -1.1928 0.6761 -2.0880
C -0.0493 2.1969 -0.4339
C 2.7653 -0.6317 0.6782
C 1.7685 1.5970 0.8167
H -2.4276 0.4163 0.1941
H -0.8391 0.9505 -3.0801
SMILES: c1ccc2ncc(COc3ccnnc3)cc2c1